Reaction energies, computed (isolated molecules, 298.15 K, from a machine-learned potential, ±3 kJ/mol):

reaction	reaction enthalpy (kJ/mol)	ΔG (kJ/mol)
CB(C)CCC(C)=O + hydroxylamine, NO → CB(C)CCC(C)=NO + water, O	-41.4	-32.3
CB(C)CCC(C)=O + hydrogen, [H][H] → CB(C)CCC(C)O	-75.6	-24.3
CB(C)CCC(C)=O + methylamine, CN → CN=C(C)CCB(C)C + water, O	3.1	10.4